**Vibrations, calculated (gas phase, harmonic)**

NN/C(=C/NOC(=O)O)n1nnc(C(F)(F)F)n1, C5H6F3N7O3:

Vibrational wavenumbers, cm⁻¹: 6, 20, 55, 73, 79, 91, 108, 149, 163, 186, 214, 261, 296, 324, 358, 382, 415, 426, 445, 453, 541, 552, 566, 576, 587, 651, 659, 694, 722, 765, 779, 786, 798, 831, 864, 930, 981, 1029, 1041, 1070, 1134, 1201, 1206, 1216, 1226, 1237, 1251, 1268, 1284, 1323, 1336, 1419, 1430, 1442, 1500, 1533, 1575, 1690, 1727, 1819, 3219, 3449, 3487, 3565, 3584, 3810
Zero-point energy: 411.9 kJ/mol
Entropy at 298.15 K (vibrations below 60 cm^-1 counted as 60): 543.8 J/(mol K)
Rotational constants (GHz): 0.616, 0.259, 0.214

O=C(O)CCC[SiH3], C4H10O2Si:

Vibrational wavenumbers, cm⁻¹: 41, 58, 101, 153, 178, 247, 309, 499, 518, 524, 608, 618, 660, 744, 771, 839, 898, 949, 965, 969, 972, 1042, 1083, 1136, 1191, 1210, 1268, 1312, 1337, 1389, 1428, 1458, 1466, 1491, 1817, 2238, 2249, 2251, 3026, 3043, 3050, 3075, 3091, 3100, 3771
Zero-point energy: 353.8 kJ/mol
Entropy at 298.15 K (vibrations below 60 cm^-1 counted as 60): 394.4 J/(mol K)
Rotational constants (GHz): 5.710, 0.857, 0.805